Tautomers (computed, gas phase, 298.15 K, machine-learned potential, ±0.3 kcal/mol):

tautomer A: tautomer B, ΔH (A to B) (kcal/mol), ΔG (A to B) (kcal/mol), B at equilibrium (%)
C=C(C)C(=N)CC#CC: C=C(C)C(N)=CC#CC, -3.0, -2.9, >99
C=C(C)C(=N)COC: C=C(C)C(N)=COC, 0.7, 0.6, 27
C=C(C)C(C)=N: C=C(C)C(=C)N, 4.3, 4.6, <1
C=CC(=N)CCl: C=CC(N)=CCl, -1.0, -0.9, 83